Computed effects of one substituent (isolated molecules, 298.15 K, ±0.03 eV):

Bond dissociation enthalpy:

substituent: molecule; product; bond dissociation enthalpy (eV)
- H: CC(=O)OC(C)CBr; C[C]=O + CC([O])CBr; 4.362
- trifluoromethyl: CC(CBr)OC(=O)CC(F)(F)F; CC([O])CBr + O=[C]CC(F)(F)F; 4.371
- 4-chlorophenyl: CC(CBr)OC(=O)Cc1ccc(Cl)cc1; CC([O])CBr + O=[C]Cc1ccc(Cl)cc1; 4.402
- cyanomethyl: CC(CBr)OC(=O)CCC#N; CC([O])CBr + N#CCC[C]=O; 4.402
- carboxy: CC(CBr)OC(=O)CC(=O)O; CC([O])CBr + O=[C]CC(=O)O; 4.409
- 4-nitrophenyl: CC(CBr)OC(=O)Cc1ccc([N+](=O)[O-])cc1; CC([O])CBr + O=[C]Cc1ccc([N+](=O)[O-])cc1; 4.412

Deprotonation enthalpy:

substituent: molecule; product; deprotonation enthalpy (eV)
- carboxy: N#CCNC(=O)OCC(=O)O; N#C[CH-]NC(=O)OCC(=O)O; 15.332
- bromo: N#CCNC(=O)OCBr; N#C[CH-]NC(=O)OCBr; 15.507
- hydroxymethyl: N#CCNC(=O)OCCO; N#C[CH-]NC(=O)OCCO; 15.527
- trifluoromethyl: N#CCNC(=O)OCC(F)(F)F; N#C[CH-]NC(=O)OCC(F)(F)F; 15.528
- aminomethyl: N#CCNC(=O)OCCN; N#C[CH-]NC(=O)OCCN; 15.531
- methylthio: CSCOC(=O)NCC#N; CSCOC(=O)N[CH-]C#N; 15.557
- methoxy: COCOC(=O)NCC#N; COCOC(=O)N[CH-]C#N; 15.591
- mercapto: N#CCNC(=O)OCS; N#C[CH-]NC(=O)OCS; 15.597
- dimethylamino: CN(C)COC(=O)NCC#N; CN(C)COC(=O)N[CH-]C#N; 15.633
- methoxycarbonyl: COC(=O)COC(=O)NCC#N; COC(=O)COC(=O)N[CH-]C#N; 15.655
- isopropyl: CC(C)COC(=O)NCC#N; CC(C)COC(=O)N[CH-]C#N; 15.698
- cyclopropyl: N#CCNC(=O)OCC1CC1; N#C[CH-]NC(=O)OCC1CC1; 15.746

Hydrolysis of the C(=O)-O bond with O:

substituent: molecule; product; reaction enthalpy (eV)
- acetyl: CC(=O)C(N)C(=O)OCN; CC(=O)C(N)C(=O)O + NCO; 0.079
- acetamido: CC(=O)NC(N)C(=O)OCN; CC(=O)NC(N)C(=O)O + NCO; 0.083
- hydroxy: NCOC(=O)C(N)O; NC(O)C(=O)O + NCO; 0.149
- cyclopropyl: NCOC(=O)C(N)C1CC1; NC(C(=O)O)C1CC1 + NCO; 0.164
- amino: NCOC(=O)C(N)N; NC(N)C(=O)O + NCO; 0.182
- methoxy: COC(N)C(=O)OCN; COC(N)C(=O)O + NCO; 0.184
- methyl: CC(N)C(=O)OCN; CC(N)C(=O)O + NCO; 0.189
- fluoro: NCOC(=O)C(N)F; NC(F)C(=O)O + NCO; 0.207
- trifluoromethyl: NCOC(=O)C(N)C(F)(F)F; NC(C(=O)O)C(F)(F)F + NCO; 0.217
- bromo: NCOC(=O)C(N)Br; NC(Br)C(=O)O + NCO; 0.220
- cyano: N#CC(N)C(=O)OCN; N#CC(N)C(=O)O + NCO; 0.254
- methylsulfonyl: CS(=O)(=O)C(N)C(=O)OCN; CS(=O)(=O)C(N)C(=O)O + NCO; 0.295